## Computed vibrations of C[C@@H]1[C@H](N)CSCC[C@@H]1NS(=O)(=O)c1nnn[nH]1, C8H16N6O2S2 (gas phase, harmonic)

Harmonic vibrations (cm^-1): 26, 32, 62, 73, 111, 142, 155, 162, 180, 212, 241, 271, 282, 312, 328, 333, 340, 351, 373, 390, 413, 420, 474, 504, 552, 623, 636, 640, 677, 688, 733, 737, 740, 787, 819, 860, 878, 896, 928, 966, 990, 996, 1014, 1020, 1038, 1049, 1067, 1069, 1092, 1101, 1112, 1141, 1172, 1207, 1214, 1215, 1246, 1249, 1257, 1289, 1317, 1321, 1338, 1344, 1356, 1386, 1400, 1410, 1418, 1420, 1426, 1443, 1461, 1474, 1482, 1506, 1510, 1518, 1524, 1656, 2990, 2996, 3030, 3040, 3044, 3056, 3066, 3090, 3099, 3106, 3112, 3116, 3221, 3500, 3584, 3648
Zero-point energy: 172.0 kcal/mol
Entropy at 298.15 K (vibrations below 60 cm^-1 counted as 60): 550.4 J/(mol K)
Rotational constants (GHz): 0.649, 0.244, 0.217